Conformers, calculated (isolated molecules, atoms numbered as in the SMILES, hydrogens last, ±0.004 eV):

**COCCN(C)/C=C\C(F)F**

{"conformer": "1", "shape": "C1-O2-C3-C4 -178°; O2-C3-C4-N5 65°; C3-C4-N5-C6 -82°; C4-N5-C7-C8 -161°; C7-C8-C9-F10 -93°", "energy_above_the_lowest_ev": 0.000}
{"conformer": "2", "shape": "C1-O2-C3-C4 -178°; O2-C3-C4-N5 65°; C3-C4-N5-C6 -83°; C4-N5-C7-C8 -159°; C7-C8-C9-F10 -95°", "energy_above_the_lowest_ev": 0.000}
{"conformer": "3", "shape": "C1-O2-C3-C4 177°; O2-C3-C4-N5 -69°; C3-C4-N5-C6 -86°; C4-N5-C7-C8 -26°; C7-C8-C9-F10 -152°", "energy_above_the_lowest_ev": 0.045}
{"conformer": "4", "shape": "C1-O2-C3-C4 174°; O2-C3-C4-N5 -67°; C3-C4-N5-C6 -79°; C4-N5-C7-C8 180°; C7-C8-C9-F10 -150°", "energy_above_the_lowest_ev": 0.058}
{"conformer": "5", "shape": "C1-O2-C3-C4 -178°; O2-C3-C4-N5 71°; C3-C4-N5-C6 -80°; C4-N5-C7-C8 25°; C7-C8-C9-F10 -80°", "energy_above_the_lowest_ev": 0.063}

**COCCN(C)/C=C/C=O**

{"conformer": "1", "shape": "C1-O2-C3-C4 178°; O2-C3-C4-N5 -66°; C3-C4-N5-C6 91°; C4-N5-C7-C8 -3°; C7-C8-C9-O10 180°", "energy_above_the_lowest_ev": 0.000}
{"conformer": "2", "shape": "C1-O2-C3-C4 174°; O2-C3-C4-N5 -66°; C3-C4-N5-C6 -72°; C4-N5-C7-C8 -164°; C7-C8-C9-O10 -180°", "energy_above_the_lowest_ev": 0.011}
{"conformer": "3", "shape": "C1-O2-C3-C4 -177°; O2-C3-C4-N5 65°; C3-C4-N5-C6 -79°; C4-N5-C7-C8 -168°; C7-C8-C9-O10 1°", "energy_above_the_lowest_ev": 0.039}
{"conformer": "4", "shape": "C1-O2-C3-C4 178°; O2-C3-C4-N5 178°; C3-C4-N5-C6 -75°; C4-N5-C7-C8 -167°; C7-C8-C9-O10 -179°", "energy_above_the_lowest_ev": 0.045}
{"conformer": "5", "shape": "C1-O2-C3-C4 -177°; O2-C3-C4-N5 66°; C3-C4-N5-C6 -93°; C4-N5-C7-C8 2°; C7-C8-C9-O10 0°", "energy_above_the_lowest_ev": 0.050}

**COCCN(C)/C=C\C=O**

{"conformer": "1", "shape": "C1-O2-C3-C4 179°; O2-C3-C4-N5 -68°; C3-C4-N5-C6 87°; C4-N5-C7-C8 9°; C7-C8-C9-O10 1°", "energy_above_the_lowest_ev": 0.000}
{"conformer": "2", "shape": "C1-O2-C3-C4 -178°; O2-C3-C4-N5 65°; C3-C4-N5-C6 -81°; C4-N5-C7-C8 -166°; C7-C8-C9-O10 -180°", "energy_above_the_lowest_ev": 0.054}
{"conformer": "3", "shape": "C1-O2-C3-C4 176°; O2-C3-C4-N5 -65°; C3-C4-N5-C6 -75°; C4-N5-C7-C8 -167°; C7-C8-C9-O10 -179°", "energy_above_the_lowest_ev": 0.076}
{"conformer": "4", "shape": "C1-O2-C3-C4 -180°; O2-C3-C4-N5 -178°; C3-C4-N5-C6 76°; C4-N5-C7-C8 165°; C7-C8-C9-O10 180°", "energy_above_the_lowest_ev": 0.101}

**COCCN(C)/C=C\CC(=O)O**

{"conformer": "1", "shape": "C1-O2-C3-C4 167°; O2-C3-C4-N5 -72°; C3-C4-N5-C6 74°; C4-N5-C7-C8 144°; C7-C8-C9-C10 -82°", "energy_above_the_lowest_ev": 0.000}
{"conformer": "2", "shape": "C1-O2-C3-C4 -178°; O2-C3-C4-N5 68°; C3-C4-N5-C6 -81°; C4-N5-C7-C8 -158°; C7-C8-C9-C10 -95°", "energy_above_the_lowest_ev": 0.001}
{"conformer": "3", "shape": "C1-O2-C3-C4 -180°; O2-C3-C4-N5 -179°; C3-C4-N5-C6 75°; C4-N5-C7-C8 159°; C7-C8-C9-C10 91°", "energy_above_the_lowest_ev": 0.027}
{"conformer": "4", "shape": "C1-O2-C3-C4 -177°; O2-C3-C4-N5 -54°; C3-C4-N5-C6 -63°; C4-N5-C7-C8 -146°; C7-C8-C9-C10 75°", "energy_above_the_lowest_ev": 0.034}
{"conformer": "5", "shape": "C1-O2-C3-C4 -172°; O2-C3-C4-N5 64°; C3-C4-N5-C6 -87°; C4-N5-C7-C8 -162°; C7-C8-C9-C10 68°", "energy_above_the_lowest_ev": 0.084}

**COCCN(C)/C=C\CCl**

{"conformer": "1", "shape": "C1-O2-C3-C4 179°; O2-C3-C4-N5 -67°; C3-C4-N5-C6 92°; C4-N5-C7-C8 31°; C7-C8-C9-Cl10 -98°", "energy_above_the_lowest_ev": 0.000}
{"conformer": "2", "shape": "C1-O2-C3-C4 -179°; O2-C3-C4-N5 66°; C3-C4-N5-C6 -83°; C4-N5-C7-C8 44°; C7-C8-C9-Cl10 -97°", "energy_above_the_lowest_ev": 0.006}
{"conformer": "3", "shape": "C1-O2-C3-C4 -174°; O2-C3-C4-N5 70°; C3-C4-N5-C6 79°; C4-N5-C7-C8 -178°; C7-C8-C9-Cl10 -96°", "energy_above_the_lowest_ev": 0.026}
{"conformer": "4", "shape": "C1-O2-C3-C4 175°; O2-C3-C4-N5 -163°; C3-C4-N5-C6 -81°; C4-N5-C7-C8 6°; C7-C8-C9-Cl10 -111°", "energy_above_the_lowest_ev": 0.029}
{"conformer": "5", "shape": "C1-O2-C3-C4 180°; O2-C3-C4-N5 177°; C3-C4-N5-C6 -81°; C4-N5-C7-C8 -179°; C7-C8-C9-Cl10 92°", "energy_above_the_lowest_ev": 0.035}

**COCCN(C)/C=C/N(C)C**

{"conformer": "1", "shape": "C1-O2-C3-C4 -178°; O2-C3-C4-N5 71°; C3-C4-N5-C6 -72°; C4-N5-C7-C8 -146°; C7-C8-N9-C10 -139°", "energy_above_the_lowest_ev": 0.000}
{"conformer": "2", "shape": "C1-O2-C3-C4 -177°; O2-C3-C4-N5 73°; C3-C4-N5-C6 -72°; C4-N5-C7-C8 -141°; C7-C8-N9-C10 3°", "energy_above_the_lowest_ev": 0.002}
{"conformer": "3", "shape": "C1-O2-C3-C4 -180°; O2-C3-C4-N5 180°; C3-C4-N5-C6 -68°; C4-N5-C7-C8 -142°; C7-C8-N9-C10 3°", "energy_above_the_lowest_ev": 0.029}
{"conformer": "4", "shape": "C1-O2-C3-C4 -173°; O2-C3-C4-N5 77°; C3-C4-N5-C6 72°; C4-N5-C7-C8 143°; C7-C8-N9-C10 -1°", "energy_above_the_lowest_ev": 0.040}